**Bond dissociation enthalpies (calculated, isolated molecules, 298.15 K, ±2 kJ/mol)**

**CC(C)c1nc(F)cs1**

| bond | radicals formed | bond dissociation enthalpy (kJ/mol) |
| --- | --- | --- |
| C-F | CC(C)c1n[c]cs1 + [F] (fluorine atom) | 533 |
| C-H | CC(C)c1nc(F)[c]s1 + [H] (hydrogen atom) | 505 |
| C-C | C[CH]C (isopropyl radical) + Fc1cs[c]n1 | 437 |
| C-H | [CH2]C(C)c1nc(F)cs1 + [H] (hydrogen atom) | 426 |
| C-H | C[C](C)c1nc(F)cs1 + [H] (hydrogen atom) | 342 |
| C-C | [CH3] (methyl radical) + C[CH]c1nc(F)cs1 | 310 |

**CSC=CCS(C)(=O)=O**

| bond | radicals formed | bond dissociation enthalpy (kJ/mol) |
| --- | --- | --- |
| C-H | CSC=[C]CS(C)(=O)=O + [H] (hydrogen atom) | 463 |
| C-C | [CH]=CSC + [CH2]S(C)(=O)=O | 445 |
| C-H | [CH2]S(=O)(=O)CC=CSC + [H] (hydrogen atom) | 438 |
| C-H | CS[C]=CCS(C)(=O)=O + [H] (hydrogen atom) | 435 |
| C-H | [CH2]SC=CCS(C)(=O)=O + [H] (hydrogen atom) | 396 |
| C-S | C[S] + [CH]=CCS(C)(=O)=O | 363 |
| C-H | CSC=C[CH]S(C)(=O)=O + [H] (hydrogen atom) | 353 |
| C-S | CSC=CC[S](=O)=O + [CH3] (methyl radical) | 303 |
| C-S | [CH3] (methyl radical) + CS(=O)(=O)CC=C[S] | 284 |
| C-S | [CH2]C=CSC + C[S](=O)=O | 235 |

**C=C(CCl)C1CO1**

| bond | radicals formed | bond dissociation enthalpy (kJ/mol) |
| --- | --- | --- |
| C-H | [CH]=C(CCl)C1CO1 + [H] (hydrogen atom) | 472 |
| C-C | C=[C]CCl + [CH]1CO1 | 441 |
| C-H | C=C(CCl)C1[CH]O1 + [H] (hydrogen atom) | 432 |
| C-C | C=[C]C1CO1 + [CH2]Cl | 411 |
| C-H | C=C(CCl)[C]1CO1 + [H] (hydrogen atom) | 398 |
| C-H | C=C([CH]Cl)C1CO1 + [H] (hydrogen atom) | 360 |
| C-Cl | [CH2]C(=C)C1CO1 + [Cl] (chlorine atom) | 295 |

**O=CC1CC([N+](=O)[O-])C(=O)O1**

| bond | radicals formed | bond dissociation enthalpy (kJ/mol) |
| --- | --- | --- |
| C-H | O=CC1[CH]C([N+](=O)[O-])C(=O)O1 + [H] (hydrogen atom) | 420 |
| C-H | O=CC1C[C]([N+](=O)[O-])C(=O)O1 + [H] (hydrogen atom) | 408 |
| C-H | O=[C]C1CC([N+](=O)[O-])C(=O)O1 + [H] (hydrogen atom) | 383 |
| C-H | O=C[C]1CC([N+](=O)[O-])C(=O)O1 + [H] (hydrogen atom) | 361 |
| C-C | [CH]=O (formyl radical) + O=C1O[CH]CC1[N+](=O)[O-] | 336 |
| C-N | O=CC1C[CH]C(=O)O1 + O=[N+][O-] | 210 |

**C[Si](C)(C)CCCN**

| bond | radicals formed | bond dissociation enthalpy (kJ/mol) |
| --- | --- | --- |
| C-H | [CH2][Si](C)(C)CCCN + [H] (hydrogen atom) | 424 |
| N-H | C[Si](C)(C)CCC[NH] + [H] (hydrogen atom) | 416 |
| C-H | C[Si](C)(C)[CH]CCN + [H] (hydrogen atom) | 409 |
| C-H | C[Si](C)(C)C[CH]CN + [H] (hydrogen atom) | 406 |
| C-Si | [CH3] (methyl radical) + C[Si](C)CCCN | 389 |
| C-H | C[Si](C)(C)CC[CH]N + [H] (hydrogen atom) | 387 |
| C-Si | C[Si](C)C + [CH2]CCN | 376 |
| C-C | [CH2][Si](C)(C)C + [CH2]CN | 362 |
| C-N | [CH2]CC[Si](C)(C)C + [NH2] (amino radical) | 359 |
| C-C | [CH2]C[Si](C)(C)C + [CH2]N | 332 |

**O=[N+]([O-])c1cccc(NCO)c1**

| bond | radicals formed | bond dissociation enthalpy (kJ/mol) |
| --- | --- | --- |
| C-H | O=[N+]([O-])c1[c]ccc(NCO)c1 + [H] (hydrogen atom) | 486 |
| C-H | O=[N+]([O-])c1[c]c(NCO)ccc1 + [H] (hydrogen atom) | 479 |
| C-H | O=[N+]([O-])c1c[c]cc(NCO)c1 + [H] (hydrogen atom) | 473 |
| C-H | O=[N+]([O-])c1cc[c]c(NCO)c1 + [H] (hydrogen atom) | 471 |
| O-H | [O]CNc1cccc([N+](=O)[O-])c1 + [H] (hydrogen atom) | 446 |
| C-N | O=[N+]([O-])c1c[c]ccc1 + [NH]CO | 427 |
| C-H | O=[N+]([O-])c1cccc(N[CH]O)c1 + [H] (hydrogen atom) | 393 |
| N-H | O=[N+]([O-])c1cccc([N]CO)c1 + [H] (hydrogen atom) | 383 |
| C-O | [CH2]Nc1cccc([N+](=O)[O-])c1 + [OH] (hydroxyl radical) | 376 |
| C-N | [NH]c1cccc([N+](=O)[O-])c1 + [CH2]O | 320 |
| C-N | O=[N+][O-] + OCNc1c[c]ccc1 | 308 |